# Computed conformers (gas phase, atoms numbered as in the SMILES, hydrogens last, ±0.4 kJ/mol)

## COc1nc(C(N)=O)nn1C(=O)Nc1ccncn1

conformer	shape	relative energy (kJ/mol)
1	C1-O2-C3-N4 0°; N4-C5-C6-N7 0°; C5-C6-N7-H23 -180°; N9-N10-C11-O12 -180°; N10-C11-N13-C14 -180°	0.00
2	C1-O2-C3-N4 0°; N4-C5-C6-N7 -179°; C5-C6-N7-H23 -1°; N9-N10-C11-O12 180°; N10-C11-N13-C14 180°	4.25
3	C1-O2-C3-N4 0°; N4-C5-C6-N7 -180°; C5-C6-N7-H23 0°; N9-N10-C11-O12 0°; N10-C11-N13-C14 180°	12.04

## C[C@H](CCc1cccc(/N=C/[C@@H]2CCCCNC2)c1)c1cnns1

conformer	shape	relative energy (kJ/mol)
1	C1-C2-C3-C4 179°; C2-C3-C4-C5 -53°; C3-C4-C5-C6 -72°; C8-C9-N10-C11 -138°; N10-C11-C12-C13 120°	0.00
2	C1-C2-C3-C4 176°; C2-C3-C4-C5 179°; C3-C4-C5-C6 -85°; C8-C9-N10-C11 -46°; N10-C11-C12-C13 -122°	2.22
3	C1-C2-C3-C4 64°; C2-C3-C4-C5 57°; C3-C4-C5-C6 -118°; C8-C9-N10-C11 -49°; N10-C11-C12-C13 120°	2.35
4	C1-C2-C3-C4 176°; C2-C3-C4-C5 -180°; C3-C4-C5-C6 -90°; C8-C9-N10-C11 133°; N10-C11-C12-C13 -134°	3.16
5	C1-C2-C3-C4 178°; C2-C3-C4-C5 -57°; C3-C4-C5-C6 116°; C8-C9-N10-C11 48°; N10-C11-C12-C13 11°	3.19